Geometry (computed, gas phase, Å, at the energy minimum):

43
C14H21F3N2O2S
H -0.6796 -1.1241 2.7038
F 1.8264 -2.9307 -3.2206
H 3.2579 -0.9705 2.4760
N -0.0460 2.4670 0.0969
H -1.0097 3.7387 1.5065
C -0.8558 -2.4658 -0.1436
C -0.7710 0.0718 -0.3796
H -1.6425 1.4434 1.0078
H 2.0081 -0.5678 3.6662
C -0.6257 1.2433 0.6271
O -2.0207 0.1198 -2.4636
C -0.0979 -0.8736 1.8150
N 0.3781 -2.5547 -0.9155
H -0.7863 2.3082 -1.8717
H -0.3626 3.9288 -1.3461
H -2.0238 -1.0684 0.9230
C 0.1611 0.6573 1.8151
H 0.4237 -3.4579 -1.3686
H 1.6220 -1.8598 0.9220
H 0.6133 3.1728 1.9695
H -0.1952 1.1067 2.7408
H -0.3105 -1.5518 -2.6736
H 0.4380 4.3955 0.7161
C -0.8107 2.9901 -1.0263
H 1.1355 -2.5504 2.4644
C 0.4717 -0.1335 -1.2490
C 0.4814 -1.5049 -1.9166
C 1.2465 -1.6155 1.9113
C -0.9909 -1.1302 0.5771
S 1.9690 0.9083 1.7589
H 1.3545 -0.0326 -0.6206
H -1.7443 -2.5978 -0.7805
H -0.8590 -3.2767 0.5857
F 1.8947 -0.8213 -3.6678
C 1.7788 -1.7041 -2.6708
H -3.8381 0.5103 -1.2098
F 2.8590 -1.5810 -1.8989
H 0.5240 0.6372 -2.0151
C -1.9996 0.2184 -1.2626
H -1.8613 3.1857 -0.7596
O -3.1288 0.4490 -0.5572
C -0.0028 3.4926 1.1334
C 2.2193 -0.6721 2.6009

Structure: CN(C)[C@@H]1[C@@H]2SCC[C@@H]2[C@@H]2CN[C@H](C(F)(F)F)C[C@@]21C(=O)O